**Computed electron affinities of radicals (isolated molecules, 298.15 K, from a machine-learned potential, ±2 kJ/mol)**

{"radical": "[CH2]S(=O)(=O)c1cnc(C(F)(F)F)nc1", "anion": "[CH2-]S(=O)(=O)c1cnc(C(F)(F)F)nc1", "electron_affinity_kj_per_mol": 302}